Computed bonds broken and formed (isolated molecules, 298.15 K, bond dissociation enthalpies in kcal/mol, ±0.6 kcal/mol):

CN(CC1CC1)C(=O)CCc1ccccc1 + methane (C) -> toluene (Cc1ccccc1) + CCC(=O)N(C)CC1CC1; broken C-C in CN(CC1CC1)C(=O)CCc1ccccc1 104.6, C-H in methane (C) 104.7; formed C-C in toluene (Cc1ccccc1) 103.0, C-H in CCC(=O)N(C)CC1CC1 101.7; ΔH 209.3 - 204.7 = 4.6 kcal/mol